## Bonds broken and formed (computed, gas phase, 298.15 K, bond dissociation enthalpies in kJ/mol, ±2 kJ/mol)

C#CC1CC(O)C(=O)O1 + S (hydrogen sulfide) → O=C1OC(S)CC1O + C#C (acetylene)
Broken: C-C in C#CC1CC(O)C(=O)O1 504.8, S-H in S (hydrogen sulfide) 380.5
Formed: C-S in O=C1OC(S)CC1O 306.1, C-H in C#C (acetylene) 557.2
ΔH = 885.3 - 863.3 = 22.0 kJ/mol